Distorted molecules: computed positions (Å) and forces (kJ/mol/Å, ±0.9); atoms in the order of the SMILES, hydrogens last

**CC(C)COC(=O)OCN**

Energy above the relaxed shape: 50.6 kJ/mol

{"atoms": ["C", "C", "C", "C", "O", "C", "O", "O", "C", "N", "H", "H", "H", "H", "H", "H", "H", "H", "H", "H", "H", "H", "H"],
 "positions": [[3.164, 0.832, 0.34], [1.851, 0.063, 0.272], [2.095, -1.436, 0.163], [1.045, 0.577, -0.905], [-0.229, -0.08, -1.018], [-1.192, 0.427, -0.25], [-1.089, 1.377, 0.485], [-2.294, -0.295, -0.431], [-3.441, 0.172, 0.344], [-4.569, -0.644, 0.095], [2.995, 1.904, 0.45], [3.752, 0.671, -0.567], [3.762, 0.496, 1.185], [1.276, 0.271, 1.177], [1.159, -1.988, 0.101], [2.798, -1.709, -0.91], [2.65, -1.798, 1.028], [1.55, 0.351, -1.844], [0.884, 1.651, -0.826], [-3.639, 1.2, 0.053], [-3.168, 0.139, 1.394], [-4.839, -0.624, -0.877], [-4.405, -1.602, 0.366]],
 "forces": [[-0.4, 2.9, -4.0], [16.0, -5.5, -22.8], [167.5, -57.4, -256.8], [-1.6, 4.5, -1.9], [1.8, -1.7, -1.1], [0.4, 2.3, 3.8], [0.4, -1.4, -1.6], [-1.5, 0.0, -0.2], [-3.6, -4.0, -0.1], [1.9, 4.2, -0.6], [-0.6, -1.2, 0.8], [-2.9, -0.5, 2.0], [1.5, -0.8, 2.5], [-0.9, -5.8, 2.6], [8.0, -4.9, -18.0], [-200.9, 77.0, 307.2], [12.6, -4.6, -15.0], [1.1, -1.3, 2.3], [0.1, -1.3, 0.1], [-0.5, 1.1, 0.3], [0.5, 0.5, -0.4], [0.5, -0.1, 0.8], [0.5, -1.9, 0.2]]}

**O=C(O)C[C@@H](O)C(=O)CO**

Energy above the relaxed shape: 525.5 kJ/mol

{"atoms": ["O", "C", "O", "C", "C", "O", "C", "O", "C", "O", "H", "H", "H", "H", "H", "H", "H", "H"],
 "positions": [[-1.495, 1.339, -0.001], [-1.268, 1.255, 1.111], [-1.404, 1.899, 2.078], [-0.32, -0.01, 1.562], [-0.025, -1.188, 0.444], [-1.003, -1.509, -0.308], [0.979, -0.22, -0.547], [1.8, 0.425, -0.221], [0.962, -0.573, -2.009], [1.966, -0.045, -2.691], [-1.894, 2.689, 1.565], [-0.862, -0.643, 2.23], [0.499, 0.369, 2.107], [0.648, -1.871, 0.796], [-1.585, -0.821, -0.502], [-0.143, -0.272, -2.349], [0.923, -1.629, -2.107], [2.548, 0.684, -1.945]],
 "forces": [[-283.5, 212.5, -676.5], [734.2, -1202.9, -109.0], [-408.9, 947.6, 538.1], [-220.4, -218.3, -117.2], [387.2, 967.7, 26.3], [-306.9, -460.5, -156.4], [-800.5, -958.1, -324.5], [916.4, 827.0, 499.4], [-447.8, 12.5, 0.7], [392.4, 399.4, 135.9], [74.2, -74.3, 237.6], [-81.6, 18.1, 119.2], [120.0, 22.6, 14.4], [91.3, -231.6, 92.3], [-105.7, 180.1, -30.4], [194.5, -13.3, 12.8], [9.9, -119.7, 6.1], [-264.6, -308.5, -268.8]]}

**CC(=O)[C@@H]1O[C@H]1C(F)(F)F**

Energy above the relaxed shape: 249.0 kJ/mol

{"atoms": ["C", "C", "O", "C", "O", "C", "C", "F", "F", "F", "H", "H", "H", "H", "H"],
 "positions": [[2.273, 0.202, 0.213], [1.19, 0.506, 1.146], [1.134, 1.09, 2.111], [-0.07, -0.214, 0.857], [-0.019, -1.281, -0.167], [-0.737, -0.184, -0.592], [-2.321, -0.21, -0.592], [-2.772, -0.933, 0.247], [-2.856, 1.045, -0.668], [-2.556, -0.816, -1.848], [3.088, 1.062, 0.27], [2.705, -0.667, 0.09], [2.037, 0.479, -0.787], [-0.778, -0.523, 1.602], [-0.454, 0.698, -1.25]],
 "forces": [[174.4, 758.5, -65.3], [-169.5, -549.7, -514.0], [118.6, 513.6, 667.8], [-203.4, -148.4, -365.0], [-1.3, 37.5, -58.1], [-91.9, 323.2, 268.8], [502.8, 248.5, -692.1], [-340.5, -322.9, 506.4], [40.3, -144.7, 56.7], [-57.1, 76.3, 87.6], [-106.0, -187.5, 77.3], [177.8, -457.9, 38.0], [-124.3, -7.4, -98.9], [22.8, 37.2, 63.9], [57.5, -176.1, 26.7]]}

**C#CC[C@@H]1CC[C@@H](C)C1**

Energy above the relaxed shape: 87.9 kJ/mol

{"atoms": ["C", "C", "C", "C", "C", "C", "C", "C", "C", "H", "H", "H", "H", "H", "H", "H", "H", "H", "H", "H", "H", "H", "H"],
 "positions": [[-1.413, 0.465, 2.8], [-1.044, 1.158, 2.032], [-0.542, 2.05, 0.988], [-0.028, 1.294, -0.244], [-1.137, 0.51, -0.972], [-0.449, -0.759, -1.467], [0.483, -1.115, -0.311], [1.532, -2.159, -0.643], [1.064, 0.248, 0.085], [-1.81, -0.258, 3.629], [0.261, 2.661, 1.406], [-1.34, 2.733, 0.692], [0.382, 2.045, -0.92], [-1.918, 0.238, -0.258], [-1.602, 1.092, -1.766], [-1.145, -1.559, -1.717], [0.148, -0.544, -2.36], [-0.137, -1.474, 0.516], [2.178, -2.357, 0.213], [1.072, -3.103, -0.938], [2.162, -1.82, -1.466], [1.959, 0.442, -0.51], [1.358, 0.276, 1.135]],
 "forces": [[-588.5, -1096.2, 1228.1], [481.1, 898.9, -1004.5], [2.9, 2.1, 0.1], [-0.8, 5.1, 5.7], [-0.7, -2.0, 1.3], [0.4, 0.3, -1.8], [1.7, 1.6, -0.9], [-0.3, -2.2, 3.0], [0.1, 0.2, -1.6], [106.1, 191.8, -222.1], [-2.0, -0.8, -2.9], [1.2, 1.5, -1.3], [1.2, -0.6, -1.9], [0.1, 0.1, -0.5], [-0.7, 0.8, -0.6], [-0.6, -0.2, -0.2], [0.0, -0.5, 0.7], [-0.8, -1.2, 0.9], [0.1, 0.5, -0.4], [0.0, 0.0, -0.4], [0.1, 1.0, -1.3], [-0.5, -0.5, 0.5], [0.2, 0.2, 0.0]]}

**CS(=O)(=O)C/C(O)=C\c1cccs1**

Energy above the relaxed shape: 78.2 kJ/mol

{"atoms": ["C", "S", "O", "O", "C", "C", "O", "C", "C", "C", "C", "C", "S", "H", "H", "H", "H", "H", "H", "H", "H", "H", "H"],
 "positions": [[0.683, 2.463, -0.23], [1.895, 1.62, 0.734], [1.853, 2.12, 2.073], [3.142, 1.64, 0.007], [1.332, -0.07, 0.744], [1.334, -0.678, -0.626], [2.424, -0.903, -1.313], [0.239, -1.149, -1.24], [-1.094, -1.195, -0.638], [-1.511, -1.799, 0.52], [-2.896, -1.616, 0.781], [-3.517, -0.882, -0.189], [-2.42, -0.406, -1.414], [1.024, 3.493, -0.295], [-0.274, 2.407, 0.282], [0.633, 2.01, -1.216], [0.344, -0.082, 1.195], [2.041, -0.569, 1.408], [3.1, -0.038, -0.928], [0.363, -1.514, -2.252], [-0.847, -2.375, 1.146], [-3.409, -2.021, 1.639], [-4.555, -0.602, -0.251]],
 "forces": [[2.4, 1.2, 1.0], [-28.0, -4.2, 13.3], [4.7, 2.6, -1.9], [16.8, -25.3, -24.0], [33.6, 3.3, -8.6], [-246.9, -88.8, 4.6], [540.8, 422.9, 158.3], [-110.1, 16.3, 43.4], [-3.4, 3.7, -10.5], [-0.2, 2.9, -1.2], [-2.0, 0.3, 0.2], [-3.1, 1.7, -0.2], [-2.4, -2.0, 3.4], [0.1, 1.1, -0.1], [0.3, -1.0, -0.2], [-0.6, -1.0, -1.2], [-0.2, -2.6, -7.5], [0.8, 0.5, 1.9], [-205.6, -327.4, -178.2], [2.2, -1.4, 5.6], [1.0, -1.3, 0.7], [-0.8, 0.1, 0.6], [0.4, -1.3, 0.6]]}

**C=COC(=O)CC(=C)C**

Energy above the relaxed shape: 1081.8 kJ/mol

{"atoms": ["C", "C", "O", "C", "O", "C", "C", "C", "C", "H", "H", "H", "H", "H", "H", "H", "H", "H", "H"],
 "positions": [[-4.396, 0.071, -0.3], [-2.646, 0.55, 0.116], [-1.713, -0.132, 0.12], [-0.568, 0.379, 0.122], [-0.406, 1.431, 0.496], [0.46, -0.77, -0.159], [1.927, -0.42, 0.11], [2.731, -0.667, 1.193], [2.374, 0.383, -0.809], [-4.819, 0.996, -0.05], [-4.329, -0.798, -0.442], [-2.546, 1.623, 0.181], [0.278, -1.199, -0.905], [0.414, -1.543, 0.814], [2.291, -1.314, 1.942], [3.542, -0.331, 1.414], [3.457, 0.8, -0.689], [1.83, 1.588, -0.866], [2.166, -0.006, -1.864]],
 "forces": [[777.0, 1296.3, 339.7], [-1730.0, 643.3, -143.9], [408.7, -1057.2, -121.8], [580.5, -551.9, -64.9], [225.6, 720.3, 178.5], [339.2, 422.9, 1519.1], [-163.6, -287.9, 550.3], [-1159.3, -488.9, -224.1], [371.3, 941.3, -797.3], [-145.3, 17.7, -3.8], [-60.5, -1192.6, -189.2], [2.2, 13.1, 20.2], [-237.7, -621.7, -1080.8], [-114.8, 153.1, -245.1], [6.7, -9.1, 23.1], [908.6, 394.2, 152.2], [-153.1, -125.3, -45.4], [80.3, -332.5, 28.0], [63.8, 65.2, 105.0]]}